**Geometry, computed (gas phase, Å, at the energy minimum)**

12
C4H6OS
H 0.9501 0.5944 -1.6786
C -0.0844 0.2158 1.5698
C 0.6232 -0.1489 2.4746
C -0.9171 0.5891 0.4424
O -1.6985 -0.1158 -1.9768
S -0.8844 -0.6771 -0.8775
H -0.6086 1.5279 -0.0179
H -1.9669 0.6627 0.7225
H 1.4710 -0.6381 -0.4744
H 1.0457 -1.1267 -2.1393
H 1.2359 -0.4522 3.2869
C 0.8341 -0.4311 -1.3317
SMILES: C#CC[S@](C)=O

19
C6H12Si
C -0.3571 1.1531 -1.9743
C -1.1771 1.0825 -2.8573
H 1.2624 -0.7861 2.5500
H 1.6045 1.0107 -1.2476
H -0.4674 -1.8689 -1.2319
H -1.8041 -0.5562 1.8352
Si 0.1801 -0.1499 0.4160
H 0.0059 -2.6161 0.2963
H 1.2392 -2.0199 -0.8138
C -1.5263 0.1856 1.0850
C 1.4527 -0.0393 1.7779
H 1.4384 0.9417 2.2546
H 2.4591 -0.2100 1.3928
H 0.5846 2.1560 -0.3919
H -1.8843 1.0405 -3.6473
C 0.5919 1.1745 -0.8718
H -1.5821 1.1699 1.5520
H -2.2665 0.1511 0.2851
C 0.2461 -1.8193 -0.4089
SMILES: C#CC[Si](C)(C)C